**Conformers, computed (isolated molecules, atoms numbered as in the SMILES, hydrogens last, ±0.4 kJ/mol)**

**C=C[C@H](S)O/C=C\C**

conformer: shape | energy above the lowest (kJ/mol)
1: C1-C2-C3-S4 121°; C2-C3-S4-H13 -52°; C2-C3-O5-C6 -169°; C3-O5-C6-C7 -175° | 0.0
2: C1-C2-C3-S4 121°; C2-C3-S4-H13 -52°; C2-C3-O5-C6 -168°; C3-O5-C6-C7 167° | 0.1
3: C1-C2-C3-S4 -109°; C2-C3-S4-H13 -55°; C2-C3-O5-C6 -168°; C3-O5-C6-C7 166° | 4.5
4: C1-C2-C3-S4 -17°; C2-C3-S4-H13 -56°; C2-C3-O5-C6 -164°; C3-O5-C6-C7 174° | 4.8
5: C1-C2-C3-S4 -16°; C2-C3-S4-H13 170°; C2-C3-O5-C6 60°; C3-O5-C6-C7 179° | 6.7

**COCN(C)c1nn[nH]c1OC(F)(F)F**

1: C1-O2-C3-N4 -66°; O2-C3-N4-C5 -55°; C3-N4-C6-N7 -139°; N9-C10-O11-C12 -96°; C10-O11-C12-F13 180° | 0.0
2: C1-O2-C3-N4 -174°; O2-C3-N4-C5 -74°; C3-N4-C6-N7 -159°; N9-C10-O11-C12 -84°; C10-O11-C12-F13 -58° | 1.5
3: C1-O2-C3-N4 64°; O2-C3-N4-C5 -130°; C3-N4-C6-N7 155°; N9-C10-O11-C12 80°; C10-O11-C12-F13 -70° | 3.6
4: C1-O2-C3-N4 -70°; O2-C3-N4-C5 -66°; C3-N4-C6-N7 0°; N9-C10-O11-C12 -95°; C10-O11-C12-F13 -61° | 3.8

**C=C(C)CSSC[S@](C)=O**

1: C1-C2-C4-S5 -112°; C2-C4-S5-S6 59°; C4-S5-S6-C7 88°; S5-S6-C7-S8 -99°; S6-C7-S8-C9 180° | 0.0
2: C1-C2-C4-S5 -121°; C2-C4-S5-S6 52°; C4-S5-S6-C7 86°; S5-S6-C7-S8 -81°; S6-C7-S8-C9 -67° | 0.6
3: C1-C2-C4-S5 101°; C2-C4-S5-S6 156°; C4-S5-S6-C7 -92°; S5-S6-C7-S8 94°; S6-C7-S8-C9 58° | 0.7
4: C1-C2-C4-S5 -111°; C2-C4-S5-S6 66°; C4-S5-S6-C7 -90°; S5-S6-C7-S8 -70°; S6-C7-S8-C9 -73° | 0.8
5: C1-C2-C4-S5 -107°; C2-C4-S5-S6 70°; C4-S5-S6-C7 -91°; S5-S6-C7-S8 -100°; S6-C7-S8-C9 57° | 6.5